# Calculated molecules in contact (gas phase, best geometry found, against the relaxed molecules far apart, ±0.4 kJ/mol)

pair	binding energy (kJ/mol)	closest contact
N[SiH2]CCCO with methanol, CO	39.6	H···O 1.86 Å
formate, O=C[O-] with methane, C	13.9	O···H 2.32 Å
CC(=O)CC[SiH3] with pyrrole, c1cc[nH]c1	32.2	O···H 2.06 Å
chloride, [Cl-] with benzonitrile, N#Cc1ccccc1	66.3	Cl···H 2.60 Å
C[SiH2][SiH3] with hydrogen sulfide, S	8.0	H···H 2.81 Å
CC(=S)C(=O)O with pyrrole, c1cc[nH]c1	22.0	H···C 2.21 Å